Conformers of O=C(O)c1ncc2nc([C@H](CO)[N+](=O)[O-])ccc2n1 (calculated, isolated molecules, atoms numbered as in the SMILES, hydrogens last, from a machine-learned potential, ±0.1 kcal/mol):

conformer: shape, ΔE (kcal/mol)
- 1: O1-C2-O3-H20 180°; O1-C2-C4-N5 0°; N8-C9-C10-C11 -84°; C9-C10-C11-O12 -52°; C10-C11-O12-H25 -71°; hydrogen bond O3-H···N19 1.99 Å; hydrogen bond O12-H···O14 2.18 Å, 0.00
- 2: O1-C2-O3-H20 180°; O1-C2-C4-N5 0°; N8-C9-C10-C11 10°; C9-C10-C11-O12 -65°; C10-C11-O12-H25 65°; hydrogen bond O3-H···N19 2.00 Å; hydrogen bond O12-H···N8 2.14 Å, 0.31
- 3: O1-C2-O3-H20 -180°; O1-C2-C4-N5 -1°; N8-C9-C10-C11 21°; C9-C10-C11-O12 174°; C10-C11-O12-H25 80°; hydrogen bond O3-H···N19 1.99 Å, 0.32
- 4: O1-C2-O3-H20 180°; O1-C2-C4-N5 0°; N8-C9-C10-C11 -7°; C9-C10-C11-O12 69°; C10-C11-O12-H25 -74°; hydrogen bond O3-H···N19 2.00 Å; hydrogen bond O12-H···N8 2.22 Å, 0.57
- 5: O1-C2-O3-H20 0°; O1-C2-C4-N5 -174°; N8-C9-C10-C11 -8°; C9-C10-C11-O12 70°; C10-C11-O12-H25 -72°; hydrogen bond O12-H···N8 2.19 Å, 2.29